Bonds broken and formed (computed, gas phase, 298.15 K, bond dissociation enthalpies in kJ/mol, ±1.8 kJ/mol)

OCC=CC[SiH3] + C → CC[SiH3] + C=CCO: ΔH 27.1 kJ/mol
  broken: C-C in OCC=CC[SiH3] 415.9, C-H in C 438.0
  formed: C-C in CC[SiH3] 361.7, C-H in C=CCO 465.1